Calculated positions (Å), relaxed positions (Å), forces (eV/Å, ±0.009) and work on the way back, half of force times distance (eV), distorted molecules. Atoms in the order of the SMILES, hydrogens last

## CC#CC[SiH2]CC#N

atom x y z x0 y0 z0 Fx Fy Fz work
C1 3.053 0.468 -0.927 3.053 0.468 -0.927 0.044 -0.041 0.010 0.000
C2 1.699 0.800 -0.494 1.699 0.800 -0.494 20.456 -5.522 -6.241 0.000
C3 0.715 1.071 -0.196 0.582 1.108 -0.156 -23.609 6.262 7.209 1.830
C4 -0.781 1.388 0.283 -0.781 1.388 0.283 2.489 -0.662 -0.760 0.000
Si5 -1.400 -0.027 1.343 -1.400 -0.027 1.343 0.165 0.060 -0.118 0.000
C6 -1.263 -1.617 0.330 -1.263 -1.617 0.330 -0.013 -0.002 0.033 0.000
C7 -2.011 -1.492 -0.909 -2.011 -1.492 -0.909 -0.022 0.007 -0.050 0.000
N8 -2.618 -1.327 -1.882 -2.618 -1.327 -1.882 0.016 -0.009 0.037 0.000
H9 3.786 0.819 -0.202 3.786 0.819 -0.202 -0.009 -0.008 -0.023 0.000
H10 3.174 -0.608 -1.035 3.174 -0.608 -1.035 0.013 0.023 -0.010 0.000
H11 3.275 0.933 -1.886 3.275 0.933 -1.886 -0.007 -0.021 0.033 0.000
H12 -0.826 2.322 0.845 -0.826 2.322 0.845 0.235 -0.022 -0.074 0.000
H13 -1.445 1.496 -0.578 -1.445 1.496 -0.578 0.242 -0.032 -0.063 0.000
H14 -0.567 -0.181 2.548 -0.567 -0.181 2.548 -0.006 -0.023 0.025 0.000
H15 -2.810 0.179 1.723 -2.810 0.179 1.723 0.000 0.010 -0.005 0.000
H16 -0.212 -1.792 0.097 -0.212 -1.792 0.097 0.002 -0.006 0.002 0.000
H17 -1.634 -2.469 0.898 -1.634 -2.469 0.898 0.004 -0.013 -0.002 0.000

Sum of the work: 1.830 eV. Energy above the relaxed shape: 1.658 eV

## CP(C)[C@@H](C=O)/C=C/Br

atom x y z x0 y0 z0 Fx Fy Fz work
C1 -0.102 1.809 0.928 -0.102 1.809 0.928 0.001 -0.023 0.008 0.000
P2 -1.210 0.352 0.809 -1.210 0.352 0.809 0.001 0.016 -0.007 0.000
C3 -0.337 -0.805 1.927 -0.337 -0.805 1.927 0.020 -0.024 -0.004 0.000
C4 -0.650 -0.349 -0.857 -0.650 -0.349 -0.857 -0.044 -0.089 0.000 0.000
C5 -1.396 0.471 -1.876 -1.396 0.471 -1.876 0.025 -0.002 0.028 0.000
O6 -0.895 1.353 -2.531 -0.895 1.353 -2.531 0.012 -0.021 0.010 0.000
C7 0.822 -0.347 -1.074 0.822 -0.347 -1.074 -2.650 -5.570 2.010 0.000
C8 1.581 -1.417 -0.861 1.581 -1.417 -0.861 -0.099 -0.082 0.032 0.000
Br9 3.450 -1.393 -1.089 3.450 -1.393 -1.089 0.003 0.010 -0.007 0.000
H10 -0.318 2.500 0.114 -0.318 2.500 0.114 -0.004 0.013 -0.011 0.000
H11 0.953 1.535 0.896 0.953 1.535 0.896 -0.004 0.004 0.005 0.000
H12 -0.308 2.318 1.869 -0.308 2.318 1.869 0.007 -0.006 -0.012 0.000
H13 -0.441 -0.434 2.946 -0.441 -0.434 2.946 0.002 0.002 0.006 0.000
H14 -0.804 -1.789 1.880 -0.804 -1.789 1.880 0.001 0.009 0.002 0.000
H15 0.723 -0.894 1.686 0.723 -0.894 1.686 -0.019 0.005 0.003 0.000
H16 -1.063 -1.362 -0.861 -1.063 -1.362 -0.861 -0.018 0.003 0.009 0.000
H17 -2.474 0.251 -1.950 -2.474 0.251 -1.950 -0.011 -0.001 -0.006 0.000
H18 1.213 0.469 -1.370 1.266 0.581 -1.410 2.762 5.773 -2.076 0.438
H19 1.202 -2.378 -0.548 1.202 -2.378 -0.548 0.017 -0.016 0.010 0.000

Sum of the work: 0.438 eV. Energy above the relaxed shape: 0.386 eV

## O=C/C=C/C=C\OC(F)(F)F

atom x y z x0 y0 z0 Fx Fy Fz work
O1 -1.172 4.490 0.351 -1.216 4.454 0.304 0.491 -6.197 -1.157 0.128
C2 -1.143 3.099 0.149 -1.214 3.249 0.181 -2.338 8.232 2.088 0.734
C3 0.027 2.394 0.359 -0.008 2.422 0.244 -0.611 -1.446 -1.912 0.100
C4 -0.001 1.041 0.028 -0.091 1.088 0.098 -7.036 6.175 0.934 0.494
C5 1.011 0.320 0.125 1.051 0.204 0.151 -2.686 -14.626 -0.530 0.788
C6 0.981 -1.206 0.124 0.980 -1.121 0.009 1.447 6.025 -0.444 0.281
O7 -0.185 -1.703 -0.192 -0.242 -1.728 -0.199 -2.694 -3.861 -0.672 0.127
C8 -0.281 -3.095 -0.409 -0.213 -3.072 -0.339 0.629 0.053 3.258 0.136
F9 0.480 -3.471 -1.434 0.526 -3.447 -1.381 -1.145 -0.027 1.289 0.007
F10 0.230 -3.807 0.864 0.291 -3.673 0.737 -1.245 1.891 -3.871 0.335
F11 -1.569 -3.431 -0.517 -1.448 -3.484 -0.520 2.216 0.458 -0.258 0.122
H12 -2.187 2.749 0.055 -2.155 2.695 0.008 0.893 -0.671 -0.365 0.041
H13 0.902 2.970 0.458 0.934 2.929 0.411 0.999 0.391 0.426 -0.002
H14 -0.991 0.640 -0.059 -1.063 0.638 -0.066 -0.290 -0.361 -0.361 0.012
H15 1.864 0.556 0.203 2.032 0.626 0.313 11.386 4.061 1.402 1.176
H16 1.867 -1.819 0.134 1.835 -1.779 0.050 -0.016 -0.098 0.172 -0.009

Sum of the work: 4.471 eV. Energy above the relaxed shape: 4.626 eV

## CS(=O)(=O)c1cccs1

atom x y z x0 y0 z0 Fx Fy Fz work
C1 -0.777 -2.006 0.413 -0.943 -2.144 0.499 -4.117 -2.574 7.959 0.862
S2 -1.550 -0.530 0.123 -1.569 -0.581 -0.032 14.877 -10.926 -26.874 2.220
O3 -2.085 -0.836 -1.172 -2.196 -0.772 -1.304 -1.603 0.961 0.026 0.118
O4 -2.109 -0.100 1.108 -2.279 0.001 1.066 -14.189 10.552 23.792 1.239
C5 -0.179 0.476 -0.255 -0.132 0.377 -0.286 1.712 0.831 2.806 -0.044
C6 0.519 1.115 0.846 0.448 1.218 0.626 4.715 -2.069 -13.448 1.205
C7 1.606 1.734 0.218 1.617 1.828 0.110 4.323 2.930 -0.121 0.168
C8 1.976 1.449 -1.170 1.887 1.426 -1.172 -3.339 0.363 7.276 0.137
S9 0.784 0.538 -1.627 0.727 0.325 -1.768 -3.813 -3.819 -3.996 0.797
H10 -0.412 -2.687 -0.220 -0.327 -2.567 -0.289 2.238 -1.382 -2.936 0.113
H11 -1.894 -2.845 0.631 -1.815 -2.768 0.680 2.624 2.618 -0.391 0.195
H12 -0.396 -2.044 1.540 -0.377 -2.003 1.414 -0.144 -0.007 -2.573 0.161
H13 0.095 1.352 1.596 0.030 1.387 1.606 -4.986 2.791 10.121 0.261
H14 2.318 2.581 0.558 2.225 2.534 0.653 -1.478 -1.643 0.612 0.136
H15 2.782 1.793 -1.620 2.703 1.738 -1.802 3.182 1.374 -2.251 0.041

Sum of the work: 7.610 eV. Energy above the relaxed shape: 7.238 eV

## C/N=C(/CC1CC1)C1CC1

atom x y z x0 y0 z0 Fx Fy Fz work
C1 -1.369 -1.926 1.827 -1.268 -1.987 1.829 3.450 -3.189 -0.224 0.271
N2 -0.664 -1.657 0.415 -0.743 -1.646 0.514 -6.930 -7.332 3.675 0.415
C3 -0.050 -0.668 0.391 0.046 -0.646 0.412 7.434 8.896 -1.246 0.442
C4 0.562 -0.305 -0.990 0.548 -0.309 -0.969 -2.918 0.753 0.571 0.025
C5 -0.300 0.809 -1.593 -0.276 0.782 -1.613 0.185 -3.054 -1.223 0.056
C6 -1.594 0.407 -2.242 -1.600 0.407 -2.209 0.683 -3.575 0.738 0.010
C7 -0.467 0.827 -3.068 -0.447 0.775 -3.105 1.946 -4.125 -1.758 0.159
C8 0.455 0.286 1.531 0.475 0.204 1.555 -6.924 -5.772 1.817 0.189
C9 1.829 0.228 1.899 1.950 0.263 1.903 6.607 -2.771 -0.396 0.350
C10 1.214 1.392 1.433 1.263 1.474 1.364 2.189 11.618 -3.869 0.663
H11 -0.437 -2.071 2.679 -0.480 -2.069 2.582 -2.690 0.292 -2.340 0.172
H12 -2.028 -1.157 2.196 -1.991 -1.243 2.171 -0.242 0.230 -0.342 -0.010
H13 -1.861 -2.965 1.652 -1.779 -2.943 1.761 0.627 2.084 0.743 0.089
H14 0.516 -1.185 -1.604 0.469 -1.215 -1.570 -0.124 -0.319 -0.306 0.002
H15 1.509 0.090 -1.024 1.602 -0.018 -0.942 2.615 0.481 0.559 0.119
H16 -0.242 1.774 -1.263 -0.224 1.754 -1.142 0.099 2.018 1.603 0.078
H17 -2.286 1.136 -2.114 -2.417 1.108 -2.125 -2.671 1.336 0.224 0.155
H18 -1.851 -0.736 -2.230 -1.879 -0.634 -2.144 0.220 2.615 0.166 0.137
H19 0.029 -0.117 -3.628 0.036 -0.020 -3.654 -0.956 2.768 0.961 0.118
H20 -0.565 1.746 -3.543 -0.488 1.722 -3.620 0.238 1.224 -1.068 0.036
H21 -0.089 0.229 2.516 -0.191 0.201 2.406 -0.279 0.051 -1.488 0.095
H22 2.233 0.191 2.924 2.213 0.236 2.949 -0.656 -0.248 -0.608 -0.007
H23 2.569 -0.184 1.117 2.627 -0.263 1.246 -1.218 0.248 1.478 0.050
H24 1.101 2.345 2.126 1.049 2.282 2.046 -0.100 -2.253 -1.355 0.128
H25 1.480 1.924 0.237 1.503 1.781 0.358 -0.585 -1.975 3.685 0.357

Sum of the work: 4.101 eV. Energy above the relaxed shape: 4.290 eV

## CC[C@@](O)(C#N)CB(O)O

atom x y z x0 y0 z0 Fx Fy Fz work
C1 1.641 -1.982 -0.257 1.641 -1.982 -0.257 1.607 -0.760 1.555 0.000
C2 0.713 -0.972 0.397 0.713 -0.972 0.397 0.081 0.010 0.083 0.000
C3 -0.322 -0.381 -0.571 -0.322 -0.381 -0.571 -0.016 -0.026 -0.012 0.000
O4 0.295 0.216 -1.696 0.295 0.216 -1.696 0.012 -0.007 -0.017 0.000
C5 -1.148 -1.486 -1.108 -1.148 -1.486 -1.108 0.011 0.017 -0.001 0.000
N6 -1.818 -2.359 -1.461 -1.818 -2.359 -1.461 -0.008 -0.017 -0.008 0.000
C7 -1.255 0.609 0.142 -1.255 0.609 0.142 -0.002 0.013 0.013 0.000
B8 -0.574 1.937 0.656 -0.574 1.937 0.656 0.003 -0.009 -0.009 0.000
O9 0.636 2.314 0.146 0.636 2.314 0.146 0.004 0.019 0.009 0.000
O10 -1.150 2.766 1.570 -1.150 2.766 1.570 -0.002 0.009 0.002 0.000
H11 2.458 -2.368 0.528 2.384 -2.333 0.456 -1.810 0.849 -1.748 0.145
H12 2.161 -1.535 -1.103 2.161 -1.535 -1.103 0.069 -0.028 0.069 0.000
H13 1.085 -2.846 -0.620 1.085 -2.846 -0.620 0.066 -0.031 0.070 0.000
H14 0.178 -1.429 1.232 0.178 -1.429 1.232 -0.002 0.003 -0.003 0.000
H15 1.286 -0.133 0.796 1.286 -0.133 0.796 -0.010 -0.021 -0.009 0.000
H16 0.747 1.004 -1.373 0.747 1.004 -1.373 0.003 0.010 0.005 0.000
H17 -2.042 0.896 -0.563 -2.042 0.896 -0.563 0.003 -0.004 0.001 0.000
H18 -1.759 0.097 0.964 -1.759 0.097 0.964 -0.003 -0.003 0.004 0.000
H19 0.938 3.155 0.498 0.938 3.155 0.498 -0.008 -0.020 -0.009 0.000
H20 -1.997 2.461 1.895 -1.997 2.461 1.895 0.003 -0.003 0.003 0.000

Sum of the work: 0.145 eV. Energy above the relaxed shape: 0.160 eV